Computed tautomeric equilibria (gas phase, 298.15 K, machine-learned potential, ±0.5 kcal/mol)

{"tautomer_a": "C=C(O)OCC=CF", "tautomer_b": "CC(=O)OCC=CF", "delta_h_a_to_b_kcal_per_mol": -26.4, "delta_g_a_to_b_kcal_per_mol": -26.8, "b_at_equilibrium": ">99"}
{"tautomer_a": "CC(C)C(Br)N=C(O)c1ccccc1", "tautomer_b": "CC(C)C(Br)NC(=O)c1ccccc1", "delta_h_a_to_b_kcal_per_mol": -10.7, "delta_g_a_to_b_kcal_per_mol": -11.0, "b_at_equilibrium": ">99"}